**Isomers, computed (isolated molecules, 298.15 K, ±1.2 kJ/mol)**

C10H13F3N4O2S

| isomer | ΔH relative to the lowest isomer listed (kJ/mol) |
| --- | --- |
| CCO[C@]1(/C=N\c2nnc(C(F)(F)F)[nH]2)COCSC1 | 11.2 |
| CCO[C@]1(/C=N/c2nnc(C(F)(F)F)[nH]2)COCSC1 | 0.0 |

C11H16O3Si

| isomer | ΔH relative to the lowest isomer listed (kJ/mol) |
| --- | --- |
| C[Si](C)(C)[C@H](O)/C=C\C(=O)c1ccco1 | 2.9 |
| C[Si](C)(C)[C@H](O)/C=C/C(=O)c1ccco1 | 0.0 |